Computed positions (Å), a relaxed molecule. Atoms in the order of the SMILES, hydrogens last

# O=C([SiH3])CCC(=O)C(F)(F)F

18
O=C([SiH3])CCC(=O)C(F)(F)F
O 1.68 0.08 -0.55
C 1.05 -0.95 -0.38
Si 1.63 -2.51 -1.33
C -0.15 -0.99 0.54
C -0.51 0.38 1.07
C -1.04 1.27 -0.02
O -1.38 0.90 -1.11
C -1.16 2.77 0.35
F -1.89 2.89 1.47
F 0.04 3.29 0.58
F -1.75 3.46 -0.61
H 0.90 -3.70 -0.85
H 1.34 -2.30 -2.76
H 3.07 -2.67 -1.11
H 0.08 -1.68 1.35
H -0.98 -1.43 -0.01
H 0.35 0.87 1.53
H -1.28 0.32 1.84

Double bonds: O1=C2, C6=O7

Angles: O1–C2–Si3 118°, O1–C2–C4 121°, Si3–C2–C4 121°, C2–C4–C5 112°, C4–C5–C6 111°, C5–C6–O7 125°, C5–C6–C8 115°, O7–C6–C8 120°, C6–C8–F9 109°, C6–C8–F10 111°, C6–C8–F11 112°, F9–C8–F10 108°, F9–C8–F11 108°, F10–C8–F11 109°